Computed bond dissociation enthalpy by substituent (isolated molecules, 298.15 K, ±0.02 eV)

substituent	molecule	product	bond dissociation enthalpy (eV)
isopropenyl	C=C(C)COC(=O)CCOC	C=C(C)COC(=O)[CH]COC + [H]	4.145
dihydroxyboryl	COCCC(=O)OCB(O)O	COC[CH]C(=O)OCB(O)O + [H]	4.267
H	COCCC(=O)OC	COC[CH]C(=O)OC + [H]	4.134
4-aminophenyl	COCCC(=O)OCc1ccc(N)cc1	COC[CH]C(=O)OCc1ccc(N)cc1 + [H]	4.135
bromo	COCCC(=O)OCBr	COC[CH]C(=O)OCBr + [H]	4.132
cyano	COCCC(=O)OCC#N	COC[CH]C(=O)OCC#N + [H]	4.142
4-(trifluoromethyl)phenyl	COCCC(=O)OCc1ccc(C(F)(F)F)cc1	COC[CH]C(=O)OCc1ccc(C(F)(F)F)cc1 + [H]	4.176
dimethylphosphino	COCCC(=O)OCP(C)C	COC[CH]C(=O)OCP(C)C + [H]	4.194